Reaction enthalpies from bond strengths (calculated, gas phase, 298.15 K, bond dissociation enthalpies in kJ/mol, machine-learned potential, ±2 kJ/mol)

O=C(CCl)C[N+](=O)[O-] + hydrogen ([H][H]) → CC(=O)CCl + O=[NH+][O-]; broken C-N in O=C(CCl)C[N+](=O)[O-] 208.9, H-H in hydrogen ([H][H]) 435.4; formed C-H in CC(=O)CCl 401.0, N-H in O=[NH+][O-] 294.5; ΔH 644.3 - 695.5 = -51.2 kJ/mol

O=C(CF)CC1CC1 + hydrogen peroxide (OO) → carboxymethylcyclopropane (O=C(O)CC1CC1) + OCF; broken C-C in O=C(CF)CC1CC1 347.9, O-O in hydrogen peroxide (OO) 209.5; formed C-O in carboxymethylcyclopropane (O=C(O)CC1CC1) 457.0, C-O in OCF 431.5; ΔH 557.4 - 888.5 = -331.1 kJ/mol

O=C(CO)CB(O)O + hydrogen ([H][H]) → water (O) + CC(=O)CB(O)O; broken O-C in O=C(CO)CB(O)O 376.9, H-H in hydrogen ([H][H]) 435.4; formed O-H in water (O) 496.4, C-H in CC(=O)CB(O)O 403.3; ΔH 812.3 - 899.7 = -87.4 kJ/mol

O=C(CO)CC1CO1 + water (O) → hydroxymethyloxirane (OCC1CO1) + O=CCO; broken C-C in O=C(CO)CC1CO1 350.4, O-H in water (O) 496.4; formed C-O in hydroxymethyloxirane (OCC1CO1) 389.0, C-H in O=CCO 382.7; ΔH 846.8 - 771.7 = 75.1 kJ/mol

O=C(CS)CC(F)(F)F + chlorine (ClCl) → O=C(CS)C(Cl)C(F)(F)F + hydrogen chloride (Cl); broken C-H in O=C(CS)CC(F)(F)F 412.1, Cl-Cl in chlorine (ClCl) 242.0; formed C-Cl in O=C(CS)C(Cl)C(F)(F)F 314.9, H-Cl in hydrogen chloride (Cl) 431.1; ΔH 654.1 - 746.0 = -91.9 kJ/mol